# Computed conformers (isolated molecules, atoms numbered as in the SMILES, hydrogens last, machine-learned potential, ±0.004 eV)

## CN(C)c1c[nH]c2cc(S)ccc12

conformer,shape,relative energy (eV)
1,C1-N2-C4-C5 119°; C8-C9-S10-H23 146°,0.000
2,C1-N2-C4-C5 9°; C8-C9-S10-H23 40°,0.015
3,C1-N2-C4-C5 -118°; C8-C9-S10-H23 -71°,0.017
4,C1-N2-C4-C5 118°; C8-C9-S10-H23 -140°,0.090
5,C1-N2-C4-C5 117°; C8-C9-S10-H23 22°,0.101

## O=C(O)[C@@H](Cc1ccc(Cl)cc1)C1CCC1

conformer,shape,relative energy (eV)
1,O1-C2-O3-H17 0°; O1-C2-C4-C5 -42°; C2-C4-C5-C6 -65°; C4-C5-C6-C7 96°; C2-C4-C13-C14 66°,0.000
2,O1-C2-O3-H17 0°; O1-C2-C4-C5 -117°; C2-C4-C5-C6 61°; C4-C5-C6-C7 92°; C2-C4-C13-C14 171°,0.040
3,O1-C2-O3-H17 -1°; O1-C2-C4-C5 131°; C2-C4-C5-C6 -58°; C4-C5-C6-C7 106°; C2-C4-C13-C14 167°,0.047
4,O1-C2-O3-H17 -1°; O1-C2-C4-C5 -49°; C2-C4-C5-C6 178°; C4-C5-C6-C7 68°; C2-C4-C13-C14 55°,0.051
5,O1-C2-O3-H17 -1°; O1-C2-C4-C5 -41°; C2-C4-C5-C6 -175°; C4-C5-C6-C7 74°; C2-C4-C13-C14 48°,0.053

## CC#Cc1cccnc1C#CC1CC1

conformer,shape,relative energy (eV)
1,differs in other angles,0.000
2,differs in other angles,0.004